# Deprotonation enthalpies, computed (isolated molecules, 298.15 K, from a machine-learned potential, ±0.6 kcal/mol)

## Nc1cnccc1C=O

ion formed: atom | deprotonation enthalpy (kcal/mol)
[NH-]c1cnccc1C=O: N | 348.8

## CC(=O)Oc1ccc(F)cn1

[CH2-]C(=O)Oc1ccc(F)cn1: C | 357.2

## Cc1cccc(S(=O)(=O)NCC(C)C)c1

Cc1cccc(S(=O)(=O)[N-]CC(C)C)c1: N | 343.0

## CC(=O)NC(NC(=O)c1ncc(N)nn1)c1ccc(C(C)=O)nn1

CC(=O)NC(NC(=O)c1ncc([NH-])nn1)c1ccc(C(C)=O)nn1: N | 331.7
CC(=O)NC([N-]C(=O)c1ncc(N)nn1)c1ccc(C(C)=O)nn1: N | 340.6
CC(=O)[N-]C(NC(=O)c1ncc(N)nn1)c1ccc(C(C)=O)nn1: N | 342.4
[CH2-]C(=O)c1ccc(C(NC(C)=O)NC(=O)c2ncc(N)nn2)nn1: C | 343.0
[CH2-]C(=O)NC(NC(=O)c1ncc(N)nn1)c1ccc(C(C)=O)nn1: C | 367.0

## NCCC(=O)c1cccc(Cc2ccccc2)c1

NC[CH-]C(=O)c1cccc(Cc2ccccc2)c1: C | 355.7
[NH-]CCC(=O)c1cccc(Cc2ccccc2)c1: N | 380.7